# Computed isomers (gas phase, 298.15 K, from a machine-learned potential, ±0.2 kcal/mol)

## C13H26N2

isomer	enthalpy above the lowest of these (kcal/mol)
CC(C)[C@H]1CC[C@H](CN)[C@@H]2NCC[C@]21C	9.9
CC(C)[C@H]1CC[C@@H](CN)[C@H]2NCC[C@]12C	5.9
CC(C)[C@H]1CC[C@H](CN)[C@H]2NCC[C@@]12C	1.3
CC(C)[C@H]1CC[C@H](CN)[C@@H]2NCC[C@@]21C	0.0

## C8H15Cl2N3OS

isomer	enthalpy above the lowest of these (kcal/mol)
NNCS[C@]1(C(N)=O)CC[C@H](Cl)C[C@@H]1Cl	4.8
NNCS[C@]1(C(N)=O)CC[C@@H](Cl)C[C@H]1Cl	4.3
NNCS[C@]1(C(N)=O)CC[C@@H](Cl)C[C@@H]1Cl	2.2
NNCS[C@]1(C(N)=O)CC[C@H](Cl)C[C@H]1Cl	0.0

## C4H4N2S

isomer	enthalpy above the lowest of these (kcal/mol)
N#C/N=C/C=C\S	29.2
Sc1cccnn1	23.3
N#CCSCC#N	14.7
N#CCCN=C=S	11.7
Sc1cnccn1	5.8
Sc1cncnc1	4.6
Sc1ncccn1	0.3
Sc1ccncn1	0.0

## C17H29N3OS

isomer	enthalpy above the lowest of these (kcal/mol)
O=C(C[C@H]1NC[C@@H]2NCCC[C@]23CSC[C@@H]13)[C@@H]1CCCNC1	14.5
O=C(C[C@H]1NC[C@H]2NCCC[C@@]23CSC[C@H]13)[C@H]1CCCNC1	9.7
O=C(C[C@H]1NC[C@H]2NCCC[C@]23CSC[C@H]13)[C@H]1CCCNC1	1.7
O=C(C[C@H]1NC[C@H]2NCCC[C@@]23CSC[C@@H]13)[C@@H]1CCCNC1	0.0

## C10H17Cl2N3O5S2

isomer	enthalpy above the lowest of these (kcal/mol)
COC[C@]1(C(N)=O)[C@H](N)SC[C@]2(Cl)O[C@@H](Cl)C[C@]21S(N)(=O)=O	8.7
COC[C@]1(C(N)=O)[C@H](N)SC[C@@]2(Cl)O[C@@H](Cl)C[C@@]21S(N)(=O)=O	3.1
COC[C@]1(C(N)=O)[C@H](N)SC[C@]2(Cl)O[C@@H](Cl)C[C@@]21S(N)(=O)=O	2.8
COC[C@]1(C(N)=O)[C@H](N)SC[C@@]2(Cl)O[C@@H](Cl)C[C@]21S(N)(=O)=O	0.0

## C8H11NO5

isomer	enthalpy above the lowest of these (kcal/mol)
C=C[C@H](OC/C=C/OC(C)=O)[N+](=O)[O-]	2.8
C=C[C@H](OC/C=C\OC(C)=O)[N+](=O)[O-]	0.0

## C5H9NO4

isomer	enthalpy above the lowest of these (kcal/mol)
CO/C(COC(C)=O)=N\O	3.6
CO/C(COC(C)=O)=N/O	0.0

## C7H7N

isomer	enthalpy above the lowest of these (kcal/mol)
C#C/C=C/CCC#N	0.9
C#C/C=C\CCC#N	0.0